Calculated forces (±0.00018 hartree/bohr), one bond to hydrogen stretched or pressed. Atoms in the order of the SMILES, hydrogens last

molecule	bond	relaxed length (bohr)	length (bohr)	force on H, away from its neighbour (hartree/bohr)	energy above the relaxed shape (hartree)
CC(C)c1cccc(/C=C\N)c1	C5–H20	2.045	1.882	0.0757	0.0057
C#C[C@H](N)CC(C)=O	N4–H11	1.914	2.487	-0.1046	0.0410
O=C(O)N(CF)B(O)O	C5–H12	2.047	2.662	-0.0917	0.0380
COc1ccc([C@H](C=O)c2ccccc2)cc1	C1–H19	2.062	2.269	-0.0504	0.0058